## Computed isomers (isolated molecules, 298.15 K)

### C11H15OP (±0.6 kcal/mol)

isomer,relative enthalpy (kcal/mol)
C/C(=C\P(C)C)Oc1ccccc1,0.0
CP(C)[C@@H]1C[C@H]1Oc1ccccc1,10.7
CP(C)[C@@H]1C[C@H]1/C=C/c1ccco1,24.6
CP(C)/C=C/[C@@H]1C[C@H]1c1ccco1,28.5

### C8H12O2 (±0.2 kcal/mol)

isomer,relative enthalpy (kcal/mol)
CC(=O)[C@@H]1CC[C@H](C=O)C1,0.0
CC(=O)[C@@H]1CC[C@@H](C=O)C1,0.2